# Calculated reaction energies (isolated molecules, 298.15 K, machine-learned potential, ±3 kJ/mol)

| reaction | heat of reaction (kJ/mol) | Gibbs energy of reaction (kJ/mol) |
| --- | --- | --- |
| C#CC(N)C(=O)OCCN + O -> C#CC(N)C(=O)O + NCCO | 15.1 | 8.8 |
| CC1CC(=O)N(C(C)C)C1 + ClCl -> CC1CC(=O)N(C(C)(C)Cl)C1 + Cl | -127.7 | -122.2 |
| NC(Cc1cccs1)c1ccc(Cl)cc1 + ClCl -> NC(Cc1cccs1)c1ccc(Cl)c(Cl)c1 + Cl | -114.9 | -111.6 |
| CC(=O)Oc1ccc(Cc2ccccc2)cn1 + ClCl -> CC(=O)Oc1ccc(Cc2ccc(Cl)cc2)cn1 + Cl | -122.2 | -119.3 |
| C#Cc1csc(Cl)n1 + [H][H] -> C=Cc1csc(Cl)n1 | -187.4 | -149.8 |
| CC(=O)C=CC(O)[SiH3] + Br -> CC(=O)CC(Br)C(O)[SiH3] | -67.4 | -17.5 |